**Vibrations (calculated, gas phase, harmonic)**

C=C/C=C/c1ccc(N)cc1, C10H11N

Vibrational wavenumbers, cm⁻¹: 35, 98, 103, 144, 228, 270, 284, 313, 381, 390, 415, 511, 512, 557, 623, 652, 653, 737, 807, 825, 836, 868, 877, 910, 950, 963, 969, 970, 1031, 1031, 1090, 1146, 1184, 1199, 1243, 1287, 1311, 1316, 1328, 1348, 1360, 1453, 1474, 1557, 1624, 1648, 1656, 1671, 1688, 3136, 3145, 3152, 3158, 3168, 3171, 3184, 3194, 3244, 3567, 3670
Zero-point energy: 480 kJ/mol
Entropy at 298.15 K (vibrations below 60 cm^-1 counted as 60): 417.9 J/(mol K)
Rotational constants (GHz): 4.501, 0.439, 0.401

O=C(F)C(=O)c1ccc(Cl)cc1, C8H4ClFO2

Vibrational wavenumbers, cm⁻¹: 32, 45, 84, 135, 229, 242, 292, 321, 387, 404, 414, 489, 546, 630, 650, 707, 725, 776, 800, 846, 868, 958, 982, 1000, 1035, 1121, 1129, 1180, 1206, 1315, 1329, 1336, 1434, 1528, 1614, 1639, 1742, 1871, 3207, 3214, 3220, 3228
Zero-point energy: 269 kJ/mol
Entropy at 298.15 K (vibrations below 60 cm^-1 counted as 60): 426.4 J/(mol K)
Rotational constants (GHz): 2.455, 0.369, 0.328

C=C(C)[C@H]1CC[C@H](C(F)(F)F)C1, C9H13F3

Vibrational wavenumbers, cm⁻¹: 38, 63, 74, 124, 168, 201, 228, 246, 287, 331, 382, 426, 472, 514, 529, 553, 587, 651, 668, 724, 797, 834, 880, 914, 928, 946, 954, 987, 1018, 1022, 1036, 1070, 1104, 1123, 1138, 1192, 1207, 1214, 1250, 1275, 1296, 1307, 1314, 1329, 1345, 1352, 1406, 1419, 1428, 1453, 1490, 1496, 1500, 1504, 1517, 1700, 3004, 3031, 3038, 3060, 3070, 3091, 3092, 3111, 3118, 3127, 3129, 3152, 3239
Zero-point energy: 546 kJ/mol
Entropy at 298.15 K (vibrations below 60 cm^-1 counted as 60): 448.5 J/(mol K)
Rotational constants (GHz): 1.925, 0.510, 0.468

C=C(C)[C@H]1CC[C@@H](C(F)(F)F)C1, C9H13F3

Vibrational wavenumbers, cm⁻¹: 26, 59, 76, 116, 181, 186, 227, 249, 288, 327, 383, 429, 479, 504, 532, 554, 591, 652, 658, 720, 780, 846, 883, 916, 927, 946, 960, 989, 1010, 1020, 1060, 1066, 1097, 1113, 1146, 1202, 1207, 1231, 1241, 1273, 1294, 1306, 1316, 1327, 1344, 1354, 1406, 1420, 1427, 1453, 1490, 1496, 1500, 1504, 1517, 1702, 2984, 3030, 3043, 3058, 3069, 3088, 3090, 3110, 3122, 3126, 3129, 3152, 3240
Zero-point energy: 546 kJ/mol
Entropy at 298.15 K (vibrations below 60 cm^-1 counted as 60): 449.3 J/(mol K)
Rotational constants (GHz): 2.017, 0.499, 0.448

CCO[C@H](Sc1onnc1[C@H](CC#N)C(C)(C)C)C(C)C, C15H25N3O2S

Vibrational wavenumbers, cm⁻¹: 20, 29, 33, 41, 50, 62, 73, 76, 102, 109, 128, 151, 173, 180, 209, 213, 237, 242, 244, 249, 252, 274, 282, 295, 306, 312, 343, 349, 372, 381, 399, 405, 417, 444, 459, 515, 533, 575, 605, 683, 711, 725, 748, 760, 802, 816, 847, 898, 926, 935, 947, 952, 955, 964, 967, 975, 980, 1011, 1040, 1043, 1053, 1076, 1111, 1114, 1124, 1155, 1167, 1177, 1185, 1216, 1218, 1229, 1263, 1269, 1275, 1310, 1315, 1339, 1353, 1363, 1365, 1373, 1387, 1404, 1406, 1409, 1411, 1411, 1424, 1437, 1453, 1476, 1488, 1492, 1493, 1494, 1494, 1501, 1506, 1510, 1515, 1518, 1521, 1526, 1529, 1612, 2293, 3025, 3026, 3030, 3033, 3034, 3036, 3043, 3044, 3051, 3066, 3069, 3078, 3101, 3104, 3107, 3110, 3112, 3114, 3116, 3120, 3128, 3130, 3132, 3132, 3138
Zero-point energy: 1021 kJ/mol
Entropy at 298.15 K (vibrations below 60 cm^-1 counted as 60): 690.3 J/(mol K)
Rotational constants (GHz): 0.439, 0.192, 0.183

COc1ccc(C/C=C\CN)cc1, C11H15NO

Vibrational wavenumbers, cm⁻¹: 19, 23, 56, 77, 107, 166, 189, 254, 262, 283, 309, 351, 405, 419, 430, 491, 518, 566, 575, 646, 716, 727, 796, 821, 836, 848, 861, 894, 937, 951, 976, 999, 1009, 1031, 1072, 1084, 1122, 1134, 1176, 1183, 1195, 1212, 1217, 1226, 1272, 1283, 1310, 1322, 1337, 1360, 1397, 1450, 1454, 1479, 1487, 1506, 1518, 1518, 1553, 1630, 1656, 1664, 1712, 3013, 3020, 3042, 3052, 3086, 3087, 3143, 3156, 3167, 3172, 3174, 3204, 3218, 3500, 3590
Zero-point energy: 632 kJ/mol
Entropy at 298.15 K (vibrations below 60 cm^-1 counted as 60): 478.3 J/(mol K)
Rotational constants (GHz): 2.552, 0.295, 0.275